# Conformers of C#C[C@H]1CC[C@H](C(F)(F)F)[C@H](C(N)=O)C1 (computed, gas phase, atoms numbered as in the SMILES, hydrogens last, machine-learned potential, ±0.4 kJ/mol)

{"conformer": "1", "shape": "C5-C6-C7-F8 -176°; C6-C11-C12-N13 109°; C11-C12-N13-H24 -171°; C2 on C3 equatorial; C7 on C6 equatorial; C12 on C11 axial", "energy_above_the_lowest_kj_per_mol": 0.0}
{"conformer": "2", "shape": "C5-C6-C7-F8 54°; C6-C11-C12-N13 72°; C11-C12-N13-H24 5°; C2 on C3 axial; C7 on C6 axial; C12 on C11 equatorial", "energy_above_the_lowest_kj_per_mol": 13.8}
{"conformer": "3", "shape": "C5-C6-C7-F8 -47°; C6-C11-C12-N13 13°; C11-C12-N13-H24 172°; C2 on C3 equatorial; C7 on C6 equatorial; C12 on C11 axial", "energy_above_the_lowest_kj_per_mol": 17.0}
{"conformer": "4", "shape": "C5-C6-C7-F8 64°; C6-C11-C12-N13 101°; C11-C12-N13-H24 -18°", "energy_above_the_lowest_kj_per_mol": 23.1}
{"conformer": "5", "shape": "C5-C6-C7-F8 -177°; C6-C11-C12-N13 102°; C11-C12-N13-H24 -17°", "energy_above_the_lowest_kj_per_mol": 23.3}